# Computed deprotonation enthalpies of CC(=O)OC=CCl (gas phase, 298.15 K, from a machine-learned potential, ±0.019 eV)

ion formed: atom; deprotonation enthalpy (eV)
[CH2-]C(=O)OC=CCl: C; 15.507